## Reaction enthalpies from bond strengths (calculated, gas phase, 298.15 K, bond dissociation enthalpies in kJ/mol, ±2 kJ/mol)

S=C(S)CCc1ccccc1 + C (methane) -> CCCc1ccccc1 + S=CS; broken C-C in S=C(S)CCc1ccccc1 343, C-H in C (methane) 438; formed C-C in CCCc1ccccc1 377, C-H in S=CS 370; ΔH 781 - 747 = 34 kJ/mol

S=CCCCl + C (methane) -> CCl (chloromethane) + CCC=S; broken Cl-C in S=CCCCl 351, C-H in C (methane) 438; formed Cl-C in CCl (chloromethane) 350, C-H in CCC=S 425; ΔH 789 - 775 = 14 kJ/mol

S=CCc1ccc(Cl)cc1 + CCl (chloromethane) -> C (methane) + S=CCc1ccc(Cl)c(Cl)c1; broken H-C in S=CCc1ccc(Cl)cc1 479, C-Cl in CCl (chloromethane) 350; formed H-C in C (methane) 438, C-Cl in S=CCc1ccc(Cl)c(Cl)c1 403; ΔH 829 - 841 = -12 kJ/mol

C#CC(C)=[N+]=[N-] + S (hydrogen sulfide) -> CS (methanethiol) + C#CC=[N+]=[N-]; broken C-C in C#CC(C)=[N+]=[N-] 347, S-H in S (hydrogen sulfide) 380; formed C-S in CS (methanethiol) 311, C-H in C#CC=[N+]=[N-] 390; ΔH 727 - 701 = 26 kJ/mol

C=CCC(C)=[N+]=[N-] + ClCl (chlorine) -> C=CCl (vinyl chloride) + CC(CCl)=[N+]=[N-]; broken C-C in C=CCC(C)=[N+]=[N-] 297, Cl-Cl in ClCl (chlorine) 242; formed C-Cl in C=CCl (vinyl chloride) 396, C-Cl in CC(CCl)=[N+]=[N-] 234; ΔH 539 - 630 = -91 kJ/mol